Bond lengths and angles (calculated, gas phase, atoms numbered as in the SMILES, hydrogens last)

COCC/C(Cl)=N/O

bond: length (Å)
C1-O2: 1.409
O2-C3: 1.406
C3-C4: 1.515
C4-C5: 1.493
C5-Cl6: 1.731
C5=N7: 1.270
N7-O8: 1.388

angle: value (degrees)
C1-O2-C3: 111.6
O2-C3-C4: 108.2
C3-C4-C5: 112.8
C4-C5-Cl6: 117.0
C4-C5-N7: 120.1
Cl6-C5-N7: 122.9
C5-N7-O8: 113.5

COCC/C(Cl)=N\O

bond: length (Å)
C1-O2: 1.409
O2-C3: 1.407
C3-C4: 1.515
C4-C5: 1.494
C5-Cl6: 1.730
C5=N7: 1.271
N7-O8: 1.402

angle: value (degrees)
C1-O2-C3: 111.7
O2-C3-C4: 107.9
C3-C4-C5: 112.2
C4-C5-Cl6: 116.5
C4-C5-N7: 128.8
Cl6-C5-N7: 114.6
C5-N7-O8: 111.3

Nc1ccc(/C=C/[C@@H](Br)C=O)cc1

bond: length (Å)
N1-C2: 1.391
C2:C3: 1.400
C3:C4: 1.383
C4:C5: 1.401
C5-C6: 1.460
C6=C7: 1.341
C7-C8: 1.479
C8-Br9: 1.975
C8-C10: 1.510
C10=O11: 1.204
C5:C12: 1.397
C12:C13: 1.386
C13:C2: 1.395

angle: value (degrees)
N1-C2-C3: 120.5
N1-C2-C13: 120.9
C3-C2-C13: 118.6
C2-C3-C4: 120.7
C3-C4-C5: 121.2
C4-C5-C6: 123.3
C4-C5-C12: 117.6
C6-C5-C12: 119.1
C5-C6-C7: 127.0
C6-C7-C8: 122.0
C7-C8-Br9: 110.1
C7-C8-C10: 112.8
Br9-C8-C10: 104.1
C8-C10-O11: 123.1